## Bonds broken and formed (computed, isolated molecules, 298.15 K, bond dissociation enthalpies in kJ/mol, ±2 kJ/mol)

CCc1cc(Cl)no1 + CCl -> C + CC(Cl)c1cc(Cl)no1: ΔH -11 kJ/mol
  broken: H-C in CCc1cc(Cl)no1 364, C-Cl in CCl 350
  formed: H-C in C 438, C-Cl in CC(Cl)c1cc(Cl)no1 287